Computed conformers (gas phase, atoms numbered as in the SMILES, hydrogens last, from a machine-learned potential, ±0.004 eV):

NC(=O)[C@@]12CCCC[C@]13C[C@@H](C(F)F)CO[C@@]3(Cl)CCCC2:

conformer,shape,relative energy (eV)
1,H23-N1-C2-O3 -7°; N1-C2-C4-C5 69°; C10-C11-C12-F13 -57°,0.000
2,H23-N1-C2-O3 -169°; N1-C2-C4-C5 69°; C10-C11-C12-F13 65°,0.013
3,H23-N1-C2-O3 -7°; N1-C2-C4-C5 64°; C10-C11-C12-F13 -177°,0.149

Oc1ccc(CNc2ccnnc2)[nH]1:

conformer,shape,relative energy (eV)
1,H15-O1-C2-C3 4°; C4-C5-C6-N7 -146°; C5-C6-N7-C8 75°; C6-N7-C8-C9 -18°,0.000
2,H15-O1-C2-C3 1°; C4-C5-C6-N7 -119°; C5-C6-N7-C8 179°; C6-N7-C8-C9 15°,0.009
3,H15-O1-C2-C3 7°; C4-C5-C6-N7 -146°; C5-C6-N7-C8 77°; C6-N7-C8-C9 164°,0.049
4,H15-O1-C2-C3 0°; C4-C5-C6-N7 114°; C5-C6-N7-C8 75°; C6-N7-C8-C9 -157°,0.054